## Heats of reaction (calculated, gas phase, 298.15 K, from a machine-learned potential, ±3 kJ/mol)

reaction	type	ΔH (kJ/mol)
CC#CC1C(=O)NC(=O)C1OC(C)=O + water, O ⇌ CC#CC1C(=O)NC(=O)C1O + acetic acid, CC(=O)O	hydrolysis of the C(=O)-O bond	6.7
CC#CC1C(=O)NC(=O)C1OC(C)=O + chlorine, ClCl ⇌ CC#CC1C(=O)NC(=O)C1OC(=O)CCl + hydrogen chloride, Cl	chlorination of a saturated carbon	-92.8
CC#CC1C(=O)NC(=O)C1OC(C)=O + chlorine, ClCl ⇌ CC#CC1C(=O)NC(=O)C1(Cl)OC(C)=O + hydrogen chloride, Cl	chlorination of a saturated carbon	-104.6
CC#CC1C(=O)NC(=O)C1OC(C)=O + methane, C ⇌ ethane, CC + CC#CC1C(=O)NC(=O)C1OC=O	exchange of groups with methane	46.2
CC#CC1C(=O)NC(=O)C1OC(C)=O + hydrogen, [H][H] ⇌ CC=CC1C(=O)NC(=O)C1OC(C)=O	hydrogenation of the C#C bond to C=C	-168.3
CC#CC1CC(=O)NC1=O + hydrogen, [H][H] ⇌ CC=CC1CC(=O)NC1=O	hydrogenation of the C#C bond to C=C	-170.8
CC#CC1CC(=O)NC1=O + chlorine, ClCl ⇌ O=C1CC(C#CCCl)C(=O)N1 + hydrogen chloride, Cl	chlorination of a saturated carbon	-99.6
CC#CC1CC(=O)NC1=O + methane, C ⇌ propyne, C#CC + CC1CC(=O)NC1=O	exchange of groups with methane	10.3
CC#CC1CC(=O)NC1=O + methane, C ⇌ C#CC1CC(=O)NC1=O + ethane, CC	exchange of groups with methane	31.4
CC#CC1CC(=O)NC1=O + chlorine, ClCl ⇌ CC#CC1(Cl)CC(=O)NC1=O + hydrogen chloride, Cl	chlorination of a saturated carbon	-104.5
CC(=O)C1C(=O)NC(=O)C1C + hydroxylamine, NO ⇌ CC(=NO)C1C(=O)NC(=O)C1C + water, O	oxime formation	-41.6
CC(=O)C1C(=O)NC(=O)C1C + water, O ⇌ CC1C(=O)NC(=O)C1C(C)(O)O	hydration of the carbonyl group	-37.4
CC(=O)C1C(=O)NC(=O)C1C + chlorine, ClCl ⇌ CC(=O)C1C(=O)NC(=O)C1CCl + hydrogen chloride, Cl	chlorination of a saturated carbon	-118.5
CC(=O)C1C(=O)NC(=O)C1C + methanol, CO ⇌ COC(C)(O)C1C(=O)NC(=O)C1C	addition of methanol to the carbonyl group	-52.8
CC(=O)C1C(=O)NC(=O)C1C + chlorine, ClCl ⇌ CC1C(=O)NC(=O)C1C(=O)CCl + hydrogen chloride, Cl	chlorination of a saturated carbon	-102.9
CC(=O)C1C(=O)NC(=O)C1C + hydrogen cyanide, C#N ⇌ CC1C(=O)NC(=O)C1C(C)(O)C#N	addition of hydrogen cyanide to the carbonyl group	-51.7
CC(=O)C1C(=O)NC(=O)C1C + methylamine, CN ⇌ CN=C(C)C1C(=O)NC(=O)C1C + water, O	imine formation with methylamine	-5.0
CC(=O)C1C(=O)NC(=O)C1C + hydrogen, [H][H] ⇌ CC(O)C1C(=O)NC(=O)C1C	hydrogenation of the C=O bond	-68.7
CC(=O)C1C(=O)NC(=O)C1C1CCC1 + hydroxylamine, NO ⇌ CC(=NO)C1C(=O)NC(=O)C1C1CCC1 + water, O	oxime formation	-41.9
CC(=O)C1C(=O)NC(=O)C1C1CCC1 + hydrogen, [H][H] ⇌ CCC(C)C1C(=O)NC(=O)C1C(C)=O	opening of the four-membered ring with hydrogen	-149.0
CC(=O)C1C(=O)NC(=O)C1C1CCC1 + chlorine, ClCl ⇌ O=C(CCl)C1C(=O)NC(=O)C1C1CCC1 + hydrogen chloride, Cl	chlorination of a saturated carbon	-103.5
CC(=O)C1C(=O)NC(=O)C1C1CCC1 + methanol, CO ⇌ COC(C)(O)C1C(=O)NC(=O)C1C1CCC1	addition of methanol to the carbonyl group	-37.7
CC(=O)C1C(=O)NC(=O)C1C1CCC1 + methylamine, CN ⇌ CN=C(C)C1C(=O)NC(=O)C1C1CCC1 + water, O	imine formation with methylamine	-3.3
CC(=O)C1C(=O)NC(=O)C1C1CCC1 + methane, C ⇌ ethane, CC + O=CC1C(=O)NC(=O)C1C1CCC1	exchange of groups with methane	46.6
CC(=O)C1C(=O)NC(=O)C1C1CCC1 + water, O ⇌ CC(O)(O)C1C(=O)NC(=O)C1C1CCC1	hydration of the carbonyl group	-35.4
CC(=O)C1C(=O)NC(=O)C1C1CCC1 + chlorine, ClCl ⇌ CC(=O)C1C(=O)NC(=O)C1C1(Cl)CCC1 + hydrogen chloride, Cl	chlorination of a saturated carbon	-142.1